Enthalpies of homolysis, calculated (gas phase, 298.15 K, ±2 kJ/mol)

CCOc1ccccc1CC(N)=O:

bond: radicals formed, enthalpy of homolysis (kJ/mol)
C-O: ethyl radical ([CH2]C) + NC(=O)Cc1ccccc1[O], 269.1
C-C: [CH2]c1ccccc1OCC + N[C]=O, 319.3
C-H: CCOc1ccccc1[CH]C(N)=O + hydrogen atom ([H]), 362.0
C-C: methyl radical ([CH3]) + [CH2]Oc1ccccc1CC(N)=O, 374.9
C-H: C[CH]Oc1ccccc1CC(N)=O + hydrogen atom ([H]), 403.0
C-N: CCOc1ccccc1C[C]=O + amino radical ([NH2]), 416.4
C-C: CCOc1[c]cccc1 + [CH2]C(N)=O, 423.4
C-H: [CH2]COc1ccccc1CC(N)=O + hydrogen atom ([H]), 429.7
C-O: CC[O] + NC(=O)Cc1[c]cccc1, 432.8
C-H: CCOc1[c]cccc1CC(N)=O + hydrogen atom ([H]), 469.8
N-H: CCOc1ccccc1CC([NH])=O + hydrogen atom ([H]), 471.7
C-H: CCOc1c[c]ccc1CC(N)=O + hydrogen atom ([H]), 471.8
C-H: CCOc1ccc[c]c1CC(N)=O + hydrogen atom ([H]), 473.6
C-H: CCOc1cc[c]cc1CC(N)=O + hydrogen atom ([H]), 475.5

CCOc1cccnc1:

C-O: ethyl radical ([CH2]C) + [O]c1cccnc1, 284.6
C-C: methyl radical ([CH3]) + [CH2]Oc1cccnc1, 372.9
C-H: C[CH]Oc1cccnc1 + hydrogen atom ([H]), 402.8
C-O: CC[O] + [c]1cccnc1, 425.8
C-H: [CH2]COc1cccnc1 + hydrogen atom ([H]), 430.6
C-H: CCOc1[c]nccc1 + hydrogen atom ([H]), 441.4
C-H: CCOc1cc[c]nc1 + hydrogen atom ([H]), 452.0
C-H: CCOc1[c]ccnc1 + hydrogen atom ([H]), 468.6
C-H: CCOc1c[c]cnc1 + hydrogen atom ([H]), 471.0

CCOc1ccco1:

C-O: ethyl radical ([CH2]C) + [O]c1ccco1, 200.1
C-C: methyl radical ([CH3]) + [CH2]Oc1ccco1, 377.6
C-H: C[CH]Oc1ccco1 + hydrogen atom ([H]), 407.4
C-H: [CH2]COc1ccco1 + hydrogen atom ([H]), 430.6
C-O: CC[O] + [c]1ccco1, 457.4
C-H: CCOc1c[c]co1 + hydrogen atom ([H]), 500.0
C-H: CCOc1cc[c]o1 + hydrogen atom ([H]), 505.0
C-H: CCOc1[c]cco1 + hydrogen atom ([H]), 505.6

CCOc1cccs1:

C-O: ethyl radical ([CH2]C) + [O]c1cccs1, 218.2
C-C: methyl radical ([CH3]) + [CH2]Oc1cccs1, 374.7
C-H: C[CH]Oc1cccs1 + hydrogen atom ([H]), 404.3
C-O: CC[O] + [c]1cccs1, 430.2
C-H: [CH2]COc1cccs1 + hydrogen atom ([H]), 430.6
C-H: CCOc1c[c]cs1 + hydrogen atom ([H]), 480.5
C-H: CCOc1[c]ccs1 + hydrogen atom ([H]), 485.9
C-H: CCOc1cc[c]s1 + hydrogen atom ([H]), 493.0

CCOc1ccnc(C(C)C)c1OC:

C-O: CCOc1ccnc(C(C)C)c1[O] + methyl radical ([CH3]), 248.4
C-O: ethyl radical ([CH2]C) + COc1c([O])ccnc1C(C)C, 276.5
C-C: C[CH]c1nccc(OCC)c1OC + methyl radical ([CH3]), 323.1
C-H: CCOc1ccnc([C](C)C)c1OC + hydrogen atom ([H]), 374.4
C-C: methyl radical ([CH3]) + [CH2]Oc1ccnc(C(C)C)c1OC, 375.2
C-C: CCOc1ccn[c]c1OC + isopropyl radical (C[CH]C), 399.4
C-O: CCOc1[c]c(C(C)C)ncc1 + methoxy radical (C[O]), 404.1
C-H: C[CH]Oc1ccnc(C(C)C)c1OC + hydrogen atom ([H]), 405.0
C-H: [CH2]Oc1c(OCC)ccnc1C(C)C + hydrogen atom ([H]), 407.7
C-O: CC[O] + COc1[c]ccnc1C(C)C, 414.9
C-H: [CH2]C(C)c1nccc(OCC)c1OC + hydrogen atom ([H]), 427.2
C-H: [CH2]COc1ccnc(C(C)C)c1OC + hydrogen atom ([H]), 430.2
C-H: CCOc1c[c]nc(C(C)C)c1OC + hydrogen atom ([H]), 446.8
C-H: CCOc1[c]cnc(C(C)C)c1OC + hydrogen atom ([H]), 470.9

CCOc1ccnc(CC(=O)c2cncc(N)c2C)c1S:

C-O: ethyl radical ([CH2]C) + Cc1c(N)cncc1C(=O)Cc1nccc([O])c1S, 279.1
C-C: [CH2]c1nccc(OCC)c1S + Cc1c(N)cncc1[C]=O, 302.6
S-H: CCOc1ccnc(CC(=O)c2cncc(N)c2C)c1[S] + hydrogen atom ([H]), 339.5
C-S: CCOc1[c]c(CC(=O)c2cncc(N)c2C)ncc1 + sulfanyl radical ([SH]), 372.7
C-C: methyl radical ([CH3]) + [CH2]Oc1ccnc(CC(=O)c2cncc(N)c2C)c1S, 378.3
C-H: [CH2]c1c(N)cncc1C(=O)Cc1nccc(OCC)c1S + hydrogen atom ([H]), 380.3
N-H: CCOc1ccnc(CC(=O)c2cncc([NH])c2C)c1S + hydrogen atom ([H]), 381.2
C-H: CCOc1ccnc([CH]C(=O)c2cncc(N)c2C)c1S + hydrogen atom ([H]), 384.2
C-C: CCOc1ccn[c]c1S + [CH2]C(=O)c1cncc(N)c1C, 397.7
C-C: CCOc1ccnc(C[C]=O)c1S + Cc1[c]cncc1N, 405.2
C-H: C[CH]Oc1ccnc(CC(=O)c2cncc(N)c2C)c1S + hydrogen atom ([H]), 406.9
C-H: [CH2]COc1ccnc(CC(=O)c2cncc(N)c2C)c1S + hydrogen atom ([H]), 431.4
C-N: CCOc1ccnc(CC(=O)c2cnc[c]c2C)c1S + amino radical ([NH2]), 434.4
C-C: CCOc1ccnc(CC(=O)c2[c]c(N)cnc2)c1S + methyl radical ([CH3]), 435.6
C-O: CC[O] + Cc1c(N)cncc1C(=O)Cc1ncc[c]c1S, 438.9
C-H: CCOc1ccnc(CC(=O)c2cn[c]c(N)c2C)c1S + hydrogen atom ([H]), 444.9
C-H: CCOc1ccnc(CC(=O)c2[c]ncc(N)c2C)c1S + hydrogen atom ([H]), 451.3
C-H: CCOc1c[c]nc(CC(=O)c2cncc(N)c2C)c1S + hydrogen atom ([H]), 451.7
C-H: CCOc1[c]cnc(CC(=O)c2cncc(N)c2C)c1S + hydrogen atom ([H]), 473.4

CCOc1ccnc(CC(O)c2nncc3ccccc23)c1:

C-C: [CH2]c1cc(OCC)ccn1 + O[CH]c1nncc2ccccc12, 263.6
C-O: ethyl radical ([CH2]C) + [O]c1ccnc(CC(O)c2nncc3ccccc23)c1, 314.8
C-H: CCOc1ccnc(C[C](O)c2nncc3ccccc23)c1 + hydrogen atom ([H]), 338.2
C-O: CCOc1ccnc(C[CH]c2nncc3ccccc23)c1 + hydroxyl radical ([OH]), 363.5
C-C: methyl radical ([CH3]) + [CH2]Oc1ccnc(CC(O)c2nncc3ccccc23)c1, 375.4
C-H: CCOc1ccnc([CH]C(O)c2nncc3ccccc23)c1 + hydrogen atom ([H]), 388.5
C-C: CCOc1ccnc(C[CH]O)c1 + [c]1nncc2ccccc12, 399.9
C-H: C[CH]Oc1ccnc(CC(O)c2nncc3ccccc23)c1 + hydrogen atom ([H]), 408.3
C-H: [CH2]COc1ccnc(CC(O)c2nncc3ccccc23)c1 + hydrogen atom ([H]), 428.8
C-C: CCOc1c[c]ncc1 + [CH2]C(O)c1nncc2ccccc12, 432.5
C-O: CC[O] + OC(Cc1c[c]ccn1)c1nncc2ccccc12, 436.0
C-H: CCOc1ccnc(CC(O)c2nn[c]c3ccccc23)c1 + hydrogen atom ([H]), 448.8
C-H: CCOc1c[c]nc(CC(O)c2nncc3ccccc23)c1 + hydrogen atom ([H]), 450.7
O-H: CCOc1ccnc(CC([O])c2nncc3ccccc23)c1 + hydrogen atom ([H]), 458.5
C-H: CCOc1ccnc(CC(O)c2nncc3cc[c]cc23)c1 + hydrogen atom ([H]), 470.9
C-H: CCOc1ccnc(CC(O)c2nncc3c[c]ccc23)c1 + hydrogen atom ([H]), 471.7
C-H: CCOc1[c]c(CC(O)c2nncc3ccccc23)ncc1 + hydrogen atom ([H]), 473.6
C-H: CCOc1ccnc(CC(O)c2nncc3ccc[c]c23)c1 + hydrogen atom ([H]), 474.0
C-H: CCOc1ccnc(CC(O)c2nncc3[c]cccc23)c1 + hydrogen atom ([H]), 475.1
C-H: CCOc1[c]cnc(CC(O)c2nncc3ccccc23)c1 + hydrogen atom ([H]), 478.6